## Bond strengths (calculated, gas phase, 298.15 K, some bonds left out, ±2 kJ/mol)

### CC(=O)NCN(C)C=CS

bond: radicals formed, bond dissociation enthalpy (kJ/mol)
C-N: [CH2]NC(C)=O + C[N]C=CS, 246
C-N: CC(=O)NC[N]C=CS + [CH3], 269
S-H: CC(=O)NCN(C)C=C[S] + [H], 289
C-S: [CH]=CN(C)CNC(C)=O + [SH], 364
C-C: [CH3] + CN(C=CS)CN[C]=O, 370
C-N: CC([NH])=O + [CH2]N(C)C=CS, 375
C-H: CC(=O)N[CH]N(C)C=CS + [H], 389
C-H: [CH2]N(C=CS)CNC(C)=O + [H], 392
C-N: C[N]CNC(C)=O + [CH]=CS, 406
C-N: C[C]=O + CN(C=CS)C[NH], 411
C-H: [CH2]C(=O)NCN(C)C=CS + [H], 412
C-H: CC(=O)NCN(C)C=[C]S + [H], 433
C-H: CC(=O)NCN(C)[C]=CS + [H], 434
N-H: CC(=O)[N]CN(C)C=CS + [H], 454

### CC(=O)NCN(C)C=Cc1ccncc1

C-N: [CH2]NC(C)=O + C[N]C=Cc1ccncc1, 267
C-N: CC(=O)NC[N]C=Cc1ccncc1 + [CH3], 287
C-C: [CH3] + CN(C=Cc1ccncc1)CN[C]=O, 371
C-N: CC([NH])=O + [CH2]N(C)C=Cc1ccncc1, 372
C-H: CC(=O)N[CH]N(C)C=Cc1ccncc1 + [H], 386
C-H: [CH2]N(C=Cc1ccncc1)CNC(C)=O + [H], 386
C-N: C[C]=O + CN(C=Cc1ccncc1)C[NH], 408
C-H: [CH2]C(=O)NCN(C)C=Cc1ccncc1 + [H], 412
C-N: C[N]CNC(C)=O + [CH]=Cc1ccncc1, 414
C-H: CC(=O)NCN(C)[C]=Cc1ccncc1 + [H], 444
C-H: CC(=O)NCN(C)C=Cc1c[c]ncc1 + [H], 448
C-H: CC(=O)NCN(C)C=[C]c1ccncc1 + [H], 450
N-H: CC(=O)[N]CN(C)C=Cc1ccncc1 + [H], 454
C-H: CC(=O)NCN(C)C=Cc1[c]cncc1 + [H], 468
C-C: [CH]=CN(C)CNC(C)=O + [c]1ccncc1, 495

### CC(=O)OC=CN(C)CC(F)(F)F

C-O: C[C]=O + CN(C=C[O])CC(F)(F)F, 260
C-N: CC(=O)OC=C[N]CC(F)(F)F + [CH3], 272
C-N: C[N]C=COC(C)=O + [CH2]C(F)(F)F, 279
C-C: [CH2]N(C)C=COC(C)=O + F[C](F)F, 375
C-H: CC(=O)OC=CN(C)[CH]C(F)(F)F + [H], 383
C-H: [CH2]N(C=COC(C)=O)CC(F)(F)F + [H], 388
C-C: [CH3] + CN(C=CO[C]=O)CC(F)(F)F, 397
C-N: [CH]=COC(C)=O + C[N]CC(F)(F)F, 398
C-H: [CH2]C(=O)OC=CN(C)CC(F)(F)F + [H], 410
C-O: CC([O])=O + [CH]=CN(C)CC(F)(F)F, 411
C-H: CC(=O)OC=[C]N(C)CC(F)(F)F + [H], 445
C-H: CC(=O)O[C]=CN(C)CC(F)(F)F + [H], 475
C-F: CC(=O)OC=CN(C)C[C](F)F + [F], 530

### CC(=O)OC=CN(C)Cc1ccc([N+](=O)[O-])cc1

C-N: C[N]C=COC(C)=O + [CH2]c1ccc([N+](=O)[O-])cc1, 223
C-O: C[C]=O + CN(C=C[O])Cc1ccc([N+](=O)[O-])cc1, 254
C-N: CC(=O)OC=C[N]Cc1ccc([N+](=O)[O-])cc1 + [CH3], 274
C-H: CC(=O)OC=CN(C)[CH]c1ccc([N+](=O)[O-])cc1 + [H], 337
C-H: [CH2]N(C=COC(C)=O)Cc1ccc([N+](=O)[O-])cc1 + [H], 380
C-C: [CH2]N(C)C=COC(C)=O + O=[N+]([O-])c1cc[c]cc1, 396
C-C: [CH3] + CN(C=CO[C]=O)Cc1ccc([N+](=O)[O-])cc1, 398
C-N: [CH]=COC(C)=O + C[N]Cc1ccc([N+](=O)[O-])cc1, 399
C-H: [CH2]C(=O)OC=CN(C)Cc1ccc([N+](=O)[O-])cc1 + [H], 410
C-O: CC([O])=O + [CH]=CN(C)Cc1ccc([N+](=O)[O-])cc1, 416
C-H: CC(=O)OC=[C]N(C)Cc1ccc([N+](=O)[O-])cc1 + [H], 446
C-H: CC(=O)O[C]=CN(C)Cc1ccc([N+](=O)[O-])cc1 + [H], 473
C-H: CC(=O)OC=CN(C)Cc1[c]cc([N+](=O)[O-])cc1 + [H], 475
C-H: CC(=O)OC=CN(C)Cc1c[c]c([N+](=O)[O-])cc1 + [H], 482